## Heats of reaction, computed (isolated molecules, 298.15 K, ±3 kJ/mol)

reaction	reaction enthalpy (kJ/mol)
CS(=O)(=O)C1CCCCC1C1CC1 + chlorine, ClCl -> CS(=O)(=O)C1CCCCC1C1CC1Cl + hydrogen chloride, Cl	-120
CS(=O)(=O)C1CCCCC1C=O + methylamine, CN -> CN=CC1CCCCC1S(C)(=O)=O + water, O	-25
CS(=O)(=O)C1CCCCC1Cc1ccccc1 + chlorine, ClCl -> CS(=O)(=O)C1CCCCC1C(Cl)c1ccccc1 + hydrogen chloride, Cl	-124
CS(=O)(=O)C1CCCCC1F + chlorine, ClCl -> O=S(=O)(CCl)C1CCCCC1F + hydrogen chloride, Cl	-87
CS(=O)(=O)C1CCCCC1O + chlorine, ClCl -> CS(=O)(=O)C1CCCCC1(O)Cl + hydrogen chloride, Cl	-146
CS(=O)(=O)C1CCCCC1S(C)(=O)=O + chlorine, ClCl -> CS(=O)(=O)C1CCCCC1S(=O)(=O)CCl + hydrogen chloride, Cl	-97